Distorted molecules, computed positions (bohr), relaxed positions (bohr), forces (hartree/bohr, ±0.00018) and work on the way back, half of force times distance (hartree). Atoms in the order of the SMILES, hydrogens last

COc1ccc([C@H]2CC[C@H](C(N)=O)C2=O)cc1

atom	x (bohr)	y (bohr)	z (bohr)	x0 (bohr)	y0 (bohr)	z0 (bohr)	Fx (hartree/bohr)	Fy (hartree/bohr)	Fz (hartree/bohr)	work (hartree)
C1	5.092	-1.685	-8.935	5.213	-1.807	-9.048	0.0597	-0.0650	-0.0517	0.0105
O2	4.599	-3.205	-6.855	4.599	-3.205	-6.855	-0.0112	0.0096	0.0119	0.0000
C3	3.107	-2.042	-5.116	3.107	-2.042	-5.116	-0.0036	-0.0040	0.0095	0.0000
C4	2.555	-3.454	-2.955	2.555	-3.454	-2.955	-0.0011	0.0008	0.0009	0.0000
C5	1.055	-2.434	-1.076	1.055	-2.434	-1.076	0.0005	-0.0007	0.0000	0.0000
C6	0.067	0.010	-1.289	0.067	0.010	-1.289	0.0001	-0.0004	0.0002	0.0000
C7	-1.570	1.079	0.761	-1.570	1.079	0.761	0.0002	-0.0001	-0.0002	0.0000
C8	-4.139	-0.193	1.187	-4.139	-0.193	1.187	-0.0007	0.0002	-0.0001	0.0000
C9	-4.905	0.652	3.846	-4.905	0.652	3.846	-0.0001	0.0001	0.0000	0.0000
C10	-2.445	0.525	5.338	-2.445	0.525	5.338	-0.0004	-0.0001	-0.0001	0.0000
C11	-2.352	2.214	7.666	-2.352	2.214	7.666	0.0008	-0.0001	-0.0002	0.0000
N12	-0.037	2.402	8.749	-0.037	2.402	8.749	0.0004	-0.0001	-0.0001	0.0000
O13	-4.242	3.214	8.500	-4.242	3.214	8.500	-0.0007	0.0003	0.0002	0.0000
C14	-0.375	1.021	3.385	-0.375	1.021	3.385	0.0005	0.0001	0.0003	0.0000
O15	1.845	1.287	3.851	1.845	1.287	3.851	-0.0003	0.0000	-0.0001	0.0000
C16	0.636	1.386	-3.444	0.636	1.386	-3.444	0.0001	-0.0001	0.0001	0.0000
C17	2.143	0.388	-5.367	2.143	0.388	-5.367	-0.0005	0.0002	0.0007	0.0000
H18	6.410	-3.029	-10.177	6.410	-3.029	-10.177	-0.0267	0.0306	0.0225	0.0000
H19	6.241	-0.084	-8.571	6.241	-0.084	-8.571	0.0041	0.0197	0.0099	0.0000
H20	3.520	-1.321	-10.121	3.520	-1.321	-10.121	-0.0209	0.0087	-0.0043	0.0000
H21	3.330	-5.335	-2.790	3.330	-5.335	-2.790	0.0000	0.0000	0.0000	0.0000
H22	0.666	-3.551	0.594	0.666	-3.551	0.594	0.0000	0.0002	-0.0001	0.0000
H23	-1.904	3.089	0.384	-1.904	3.089	0.384	0.0000	0.0001	0.0000	0.0000
H24	-5.511	0.324	-0.255	-5.511	0.324	-0.255	0.0002	-0.0001	0.0002	0.0000
H25	-3.902	-2.243	1.122	-3.902	-2.243	1.122	0.0001	-0.0001	0.0000	0.0000
H26	-5.583	2.598	3.828	-5.583	2.598	3.828	0.0001	-0.0002	0.0000	0.0000
H27	-6.387	-0.504	4.672	-6.387	-0.504	4.672	0.0000	0.0000	-0.0001	0.0000
H28	-2.104	-1.410	5.995	-2.104	-1.410	5.995	0.0001	0.0001	0.0000	0.0000
H29	1.490	1.965	7.695	1.490	1.965	7.695	-0.0003	0.0001	0.0002	0.0000
H30	0.144	3.656	10.163	0.144	3.656	10.163	-0.0001	0.0000	-0.0001	0.0000
H31	-0.098	3.284	-3.651	-0.098	3.284	-3.651	0.0001	0.0000	0.0000	0.0000
H32	2.542	1.520	-7.013	2.542	1.520	-7.013	-0.0004	0.0003	0.0005	0.0000

Sum of the work: 0.0105 hartree. Energy above the relaxed shape: 0.0113 hartree

COC(O)(O)CC(F)(F)F

atom	x (bohr)	y (bohr)	z (bohr)	x0 (bohr)	y0 (bohr)	z0 (bohr)	Fx (hartree/bohr)	Fy (hartree/bohr)	Fz (hartree/bohr)	work (hartree)
C1	1.504	3.280	-1.672	1.609	3.565	-1.979	-0.0043	0.1041	-0.0925	0.0288
O2	0.906	1.849	0.217	0.871	1.873	-0.024	-0.0216	-0.0440	0.0234	-0.0030
C3	0.664	-0.619	-0.728	0.538	-0.608	-0.781	-0.1012	0.0761	-0.0120	0.0071
O4	-1.204	-0.600	-2.666	-1.384	-0.853	-2.584	-0.1151	0.0215	0.0367	0.0091
O5	2.455	-1.523	-1.960	2.693	-1.590	-1.921	0.0973	-0.0538	0.6666	0.0264
C6	0.332	-1.828	1.571	0.037	-2.144	1.608	-0.1784	-0.1561	0.0402	0.0517
C7	-1.911	-1.357	3.553	-2.064	-1.180	3.276	0.0220	0.0516	-0.1275	0.0205
F8	-1.050	0.725	4.517	-1.432	0.838	4.627	-0.0155	0.0255	0.0698	0.0082
F9	-3.975	-0.660	2.125	-4.144	-0.560	1.934	-0.0063	0.0015	0.0042	0.0002
F10	-2.781	-3.116	4.972	-2.774	-2.979	4.908	0.0169	-0.0137	0.0310	-0.0019
H11	3.214	2.762	-2.516	3.430	3.019	-2.762	0.0392	-0.0012	-0.0061	0.0048
H12	0.308	3.498	-3.555	0.198	3.629	-3.475	0.0016	-0.0130	0.0442	0.0008
H13	1.522	5.150	-0.901	1.760	5.406	-1.093	0.0117	0.0166	-0.0040	0.0039
H14	-3.148	0.129	-2.024	-2.928	-0.239	-1.848	0.0941	-0.0332	-0.0213	0.0146
H15	2.536	-1.526	-3.280	2.271	-1.923	-3.654	0.0254	0.0086	-0.7024	0.1263
H16	-0.185	-3.912	1.389	-0.443	-4.057	1.033	0.0054	0.0128	-0.0270	0.0032
H17	1.671	-2.263	2.665	1.757	-2.197	2.730	0.1288	-0.0034	0.0767	0.0079

Sum of the work: 0.3088 hartree. Energy above the relaxed shape: 0.2974 hartree